Reaction thermochemistry (calculated, gas phase, 298.15 K, ±3 kJ/mol)

reaction	type	heat of reaction (kJ/mol)
CC(=N)c1ccc(N)cc1 + ClCl (chlorine) = N=C(CCl)c1ccc(N)cc1 + Cl (hydrogen chloride)	chlorination of a saturated carbon	-112.0
CC(=N)c1ccc(N)cc1 + O[N+](=O)[O-] (nitric acid) = CC(=N)c1ccc(N)cc1[N+](=O)[O-] + O (water)	nitration of the aromatic ring with nitric acid	-104.2
CC(=N)c1ccc(N)cc1 + ClCl (chlorine) = CC(=N)c1ccc(N)c(Cl)c1 + Cl (hydrogen chloride)	chlorination of the aromatic ring	-128.0
CC(=N)c1ccc(N)cc1 + O[N+](=O)[O-] (nitric acid) = CC(=N)c1ccc(N)c([N+](=O)[O-])c1 + O (water)	nitration of the aromatic ring with nitric acid	-138.6
NC=CC=CCF + C (methane) = CC=CC=CN + CF (fluoromethane)	exchange of groups with methane	22.6
NC=CC=CCF + Cl (hydrogen chloride) = NC=CC(Cl)CCF	addition of hydrogen chloride to the C=C bond	-51.2
NC=CC=CCF + O (water) = NC=CCC(O)CF	addition of water to the C=C bond	-31.0
NC=CC=CCF + [H][H] (hydrogen) = NC=CCCCF	hydrogenation of the C=C bond	-101.7
NC(=O)c1cccc(OC[N+](=O)[O-])c1 + C (methane) = Cc1cccc(OC[N+](=O)[O-])c1 + NC=O (formamide)	exchange of groups with methane	33.6
NC(=O)c1cccc(OC[N+](=O)[O-])c1 + O (water) = N (ammonia) + O=C(O)c1cccc(OC[N+](=O)[O-])c1	hydrolysis of the C(=O)-N bond	1.6
NC(=O)c1cccc(OC[N+](=O)[O-])c1 + 3 [H][H] (hydrogen) = NCOc1cccc(C(N)=O)c1 + 2 O (water)	reduction of the nitro group with hydrogen	-464.6
NC(=O)c1cccc(OC[N+](=O)[O-])c1 + ClCl (chlorine) = NC(=O)c1cccc(OC(Cl)[N+](=O)[O-])c1 + Cl (hydrogen chloride)	chlorination of a saturated carbon	-99.4
CC(=O)c1cc2ccc([N+](=O)[O-])cc2o1 + ClCl (chlorine) = CC(=O)c1oc2cc([N+](=O)[O-])ccc2c1Cl + Cl (hydrogen chloride)	chlorination of the aromatic ring	-102.0
CC(=O)c1cc2ccc([N+](=O)[O-])cc2o1 + C#N (hydrogen cyanide) = CC(O)(C#N)c1cc2ccc([N+](=O)[O-])cc2o1	addition of hydrogen cyanide to the carbonyl group	-28.1
CC(=O)c1cc2ccc([N+](=O)[O-])cc2o1 + CN (methylamine) = CN=C(C)c1cc2ccc([N+](=O)[O-])cc2o1 + O (water)	imine formation with methylamine	-8.2
CC(=O)c1cc2ccc([N+](=O)[O-])cc2o1 + CO (methanol) = COC(C)(O)c1cc2ccc([N+](=O)[O-])cc2o1	addition of methanol to the carbonyl group	-33.7
O=C(O)C1CSCCC1(F)Br + C (methane) = CC1CSCCC1(F)Br + O=CO (formic acid)	exchange of groups with methane	19.2
O=C(O)C1CSCCC1(F)Br + ClCl (chlorine) = O=C(O)C1C(Cl)SCCC1(F)Br + Cl (hydrogen chloride)	chlorination of a saturated carbon	-104.8
O=C(O)C1CSCCC1(F)Br = O=C(O)C1CSCC=C1F + Br (hydrogen bromide)	loss of hydrogen bromide	75.0
O=C(O)C1CSCCC1(F)Br + OO (hydrogen peroxide) = O=C(O)C1CS(=O)CCC1(F)Br + O (water)	oxidation of the sulfur atom with hydrogen peroxide	-218.4
CN(C)c1cccc(NC(=O)CS(C)(=O)=O)c1 + ClCl (chlorine) = CN(C)c1cccc(NC(=O)CS(C)(=O)=O)c1Cl + Cl (hydrogen chloride)	chlorination of the aromatic ring	-109.1
CN(C)c1cccc(NC(=O)CS(C)(=O)=O)c1 + C (methane) = CCS(C)(=O)=O + CN(C)c1cccc(NC=O)c1	exchange of groups with methane	36.1
CN(C)c1cccc(NC(=O)CS(C)(=O)=O)c1 + O (water) = CN(C)c1cccc(N)c1 + CS(=O)(=O)CC(=O)O	hydrolysis of the C(=O)-N bond	30.6
CN(C)c1cccc(NC(=O)CS(C)(=O)=O)c1 + ClCl (chlorine) = CN(CCl)c1cccc(NC(=O)CS(C)(=O)=O)c1 + Cl (hydrogen chloride)	chlorination of a saturated carbon	-138.3